Conformers, computed (gas phase, atoms numbered as in the SMILES, hydrogens last, from a machine-learned potential, ±0.4 kJ/mol)

**C#CC[C@@H](O)[C@@H](O)C[N+](=O)[O-]**

conformer: shape | relative energy (kJ/mol)
1: C2-C3-C4-O5 57°; C3-C4-O5-H16 -50°; C3-C4-C6-O7 60°; C4-C6-O7-H18 -176°; C4-C6-C8-N9 174°; hydrogen bond O7-H···O11 2.09 Å | 0.00
2: C2-C3-C4-O5 -56°; C3-C4-O5-H16 45°; C3-C4-C6-O7 58°; C4-C6-O7-H18 -178°; C4-C6-C8-N9 171°; hydrogen bond O7-H···O10 2.10 Å | 0.55
3: C2-C3-C4-O5 -174°; C3-C4-O5-H16 177°; C3-C4-C6-O7 -176°; C4-C6-O7-H18 -176°; C4-C6-C8-N9 178°; hydrogen bond O7-H···O10 2.06 Å | 1.63
4: C2-C3-C4-O5 58°; C3-C4-O5-H16 -52°; C3-C4-C6-O7 61°; C4-C6-O7-H18 75°; C4-C6-C8-N9 -57°; hydrogen bond O7-H···O11 2.03 Å | 2.04
5: C2-C3-C4-O5 -54°; C3-C4-O5-H16 42°; C3-C4-C6-O7 58°; C4-C6-O7-H18 76°; C4-C6-C8-N9 -58°; hydrogen bond O7-H···O11 2.02 Å | 4.15

**C#CC[C@@H](O)[C@H](O)C[N+](=O)[O-]**

1: C2-C3-C4-O5 54°; C3-C4-O5-H16 -49°; C3-C4-C6-O7 -68°; C4-C6-O7-H18 -42°; C4-C6-C8-N9 -65°; hydrogen bond O7-H···O5 2.14 Å | 0.00
2: C2-C3-C4-O5 60°; C3-C4-O5-H16 -55°; C3-C4-C6-O7 59°; C4-C6-O7-H18 173°; C4-C6-C8-N9 -168°; hydrogen bond O7-H···O11 2.13 Å | 0.26
3: C2-C3-C4-O5 162°; C3-C4-O5-H16 167°; C3-C4-C6-O7 -172°; C4-C6-O7-H18 168°; C4-C6-C8-N9 -179°; hydrogen bond O5-H···O7 2.11 Å; hydrogen bond O7-H···O10 2.12 Å | 0.78
4: C2-C3-C4-O5 165°; C3-C4-O5-H16 164°; C3-C4-C6-O7 -170°; C4-C6-O7-H18 -76°; C4-C6-C8-N9 60°; hydrogen bond O5-H···O7 2.16 Å; hydrogen bond O7-H···O10 2.03 Å | 1.27
5: C2-C3-C4-O5 62°; C3-C4-O5-H16 66°; C3-C4-C6-O7 -63°; C4-C6-O7-H18 -167°; C4-C6-C8-N9 -173°; hydrogen bond O7-H···O10 1.99 Å | 3.28

**C#CC[C@@H](O)[C@@H](O)Cc1ccc(Cl)cc1**

1: C2-C3-C4-O5 52°; C3-C4-O5-H20 -45°; C3-C4-C6-O7 -56°; C4-C6-O7-H22 -51°; C4-C6-C8-C9 -61° | 0.00
2: C2-C3-C4-O5 56°; C3-C4-O5-H20 -49°; C3-C4-C6-O7 59°; C4-C6-O7-H22 -175°; C4-C6-C8-C9 -56° | 1.60
3: C2-C3-C4-O5 -175°; C3-C4-O5-H20 170°; C3-C4-C6-O7 -174°; C4-C6-O7-H22 -86°; C4-C6-C8-C9 175°; hydrogen bond O5-H···O7 2.22 Å | 1.64
4: C2-C3-C4-O5 179°; C3-C4-O5-H20 62°; C3-C4-C6-O7 -176°; C4-C6-O7-H22 34°; C4-C6-C8-C9 -61°; hydrogen bond O7-H···O5 2.15 Å | 2.53
5: C2-C3-C4-O5 -65°; C3-C4-O5-H20 54°; C3-C4-C6-O7 52°; C4-C6-O7-H22 -82°; C4-C6-C8-C9 -58° | 2.89

**C#CC[C@@H](O)[C@H](O)Cc1ccc(Cl)cc1**

1: C2-C3-C4-O5 56°; C3-C4-O5-H20 -47°; C3-C4-C6-O7 -60°; C4-C6-O7-H22 -52°; C4-C6-C8-C9 -61° | 0.00
2: C2-C3-C4-O5 172°; C3-C4-O5-H20 78°; C3-C4-C6-O7 -68°; C4-C6-O7-H22 -174°; C4-C6-C8-C9 176°; hydrogen bond O5-H···O7 2.18 Å | 1.67
3: C2-C3-C4-O5 57°; C3-C4-O5-H20 -58°; C3-C4-C6-O7 -176°; C4-C6-O7-H22 44°; C4-C6-C8-C9 50°; hydrogen bond O7-H···O5 2.15 Å | 3.31
4: C2-C3-C4-O5 -60°; C3-C4-O5-H20 50°; C3-C4-C6-O7 -178°; C4-C6-O7-H22 41°; C4-C6-C8-C9 47°; hydrogen bond O7-H···O5 2.18 Å | 3.95
5: C2-C3-C4-O5 -74°; C3-C4-O5-H20 168°; C3-C4-C6-O7 -179°; C4-C6-O7-H22 173°; C4-C6-C8-C9 179°; hydrogen bond O5-H···O7 2.19 Å | 4.87